# Conformers (computed, isolated molecules, atoms numbered as in the SMILES, hydrogens last, ±0.1 kcal/mol)

## CC[C@@H](N)OC(C)=O

conformer: shape, relative energy (kcal/mol)
1: C1-C2-C3-N4 67°; C2-C3-N4-H15 -178°; C2-C3-O5-C6 83°; C3-O5-C6-C7 179°, 0.00
2: C1-C2-C3-N4 -57°; C2-C3-N4-H15 -177°; C2-C3-O5-C6 83°; C3-O5-C6-C7 178°, 0.45
3: C1-C2-C3-N4 68°; C2-C3-N4-H15 -173°; C2-C3-O5-C6 -69°; C3-O5-C6-C7 -180°; hydrogen bond N4-H···O8 2.27 Å, 0.81
4: C1-C2-C3-N4 -179°; C2-C3-N4-H15 -36°; C2-C3-O5-C6 172°; C3-O5-C6-C7 177°, 1.06
5: C1-C2-C3-N4 71°; C2-C3-N4-H15 -158°; C2-C3-O5-C6 171°; C3-O5-C6-C7 177°, 1.44

## CC[C@@H](OC(C)=O)SC

1: C1-C2-C3-O4 173°; C2-C3-O4-C5 -135°; C3-O4-C5-C6 178°; C2-C3-S8-C9 173°, 0.00
2: C1-C2-C3-O4 59°; C2-C3-O4-C5 -158°; C3-O4-C5-C6 -176°; C2-C3-S8-C9 135°, 0.02
3: C1-C2-C3-O4 171°; C2-C3-O4-C5 -88°; C3-O4-C5-C6 179°; C2-C3-S8-C9 172°, 0.13
4: C1-C2-C3-O4 -60°; C2-C3-O4-C5 -87°; C3-O4-C5-C6 -179°; C2-C3-S8-C9 170°, 0.33